## Bond strengths (computed, isolated molecules, 298.15 K, some bonds left out, ±2 kJ/mol)

### OCCC1CCCSC2CCC12

| bond | radicals formed | bond dissociation enthalpy (kJ/mol) |
| --- | --- | --- |
| C-C | [CH2]O + [CH2]C1CCCSC2CCC12 | 359.2 |
| C-C | [CH2]CO + [CH]1CCCSC2CCC12 | 359.2 |
| C-H | OCCC1CC[CH]SC2CCC12 + [H] | 382.5 |
| C-H | OCCC1CCCS[C]2CCC21 + [H] | 386.5 |
| C-O | [OH] + [CH2]CC1CCCSC2CCC12 | 389.8 |
| C-H | O[CH]CC1CCCSC2CCC12 + [H] | 393.5 |
| C-H | OCC[C]1CCCSC2CCC12 + [H] | 403.1 |
| C-H | OCCC1C[CH]CSC2CCC12 + [H] | 405.3 |
| C-H | OCCC1CCCSC2CC[C]12 + [H] | 407.5 |
| C-H | OCCC1[CH]CCSC2CCC12 + [H] | 409.1 |
| C-H | OC[CH]C1CCCSC2CCC12 + [H] | 415.2 |
| C-H | OCCC1CCCSC2C[CH]C12 + [H] | 419.9 |
| C-H | OCCC1CCCSC2[CH]CC12 + [H] | 423.5 |
| O-H | [O]CCC1CCCSC2CCC12 + [H] | 440.2 |

### CSC(=O)CCC(=O)[N+](=O)[O-]

| bond | radicals formed | bond dissociation enthalpy (kJ/mol) |
| --- | --- | --- |
| C-N | CSC(=O)CC[C]=O + O=[N+][O-] | 216.7 |
| C-S | C[S] + O=[C]CCC(=O)[N+](=O)[O-] | 320.9 |
| C-S | [CH3] + O=C([S])CCC(=O)[N+](=O)[O-] | 328.8 |
| C-C | [CH2]C(=O)SC + [CH2]C(=O)[N+](=O)[O-] | 333.8 |
| C-C | CS[C]=O + [CH2]CC(=O)[N+](=O)[O-] | 349.8 |
| C-H | CSC(=O)C[CH]C(=O)[N+](=O)[O-] + [H] | 390.1 |
| C-H | CSC(=O)[CH]CC(=O)[N+](=O)[O-] + [H] | 397.6 |
| C-H | [CH2]SC(=O)CCC(=O)[N+](=O)[O-] + [H] | 402.6 |